# Conformers of C=CCSCC(C)C (calculated, isolated molecules, atoms numbered as in the SMILES, hydrogens last, from a machine-learned potential, ±0.4 kJ/mol)

conformer	shape	energy above the lowest (kJ/mol)
1	C1-C2-C3-S4 -114°; C2-C3-S4-C5 61°; C3-S4-C5-C6 67°; S4-C5-C6-C7 -174°	0.0
2	C1-C2-C3-S4 -116°; C2-C3-S4-C5 64°; C3-S4-C5-C6 97°; S4-C5-C6-C7 -61°	3.3
3	C1-C2-C3-S4 -114°; C2-C3-S4-C5 68°; C3-S4-C5-C6 179°; S4-C5-C6-C7 -172°	3.6
4	C1-C2-C3-S4 -113°; C2-C3-S4-C5 66°; C3-S4-C5-C6 180°; S4-C5-C6-C7 -65°	3.8
5	C1-C2-C3-S4 -119°; C2-C3-S4-C5 61°; C3-S4-C5-C6 -97°; S4-C5-C6-C7 -65°	3.8